# Conformers (computed, isolated molecules, atoms numbered as in the SMILES, hydrogens last, from a machine-learned potential, ±0.1 kcal/mol)

## CC(=O)NN[C@H](C(=O)O)c1ccc([N+](=O)[O-])cc1

{"conformer": "1", "shape": "C1-C2-N4-N5 -179°; C2-N4-N5-C6 -77°; N4-N5-C6-C7 -67°; N5-C6-C7-O8 -8°; C6-C7-O9-H25 179°", "delta_e_kcal_per_mol": 0.00}
{"conformer": "2", "shape": "C1-C2-N4-N5 173°; C2-N4-N5-C6 105°; N4-N5-C6-C7 73°; N5-C6-C7-O8 -24°; C6-C7-O9-H25 177°", "delta_e_kcal_per_mol": 0.81}
{"conformer": "3", "shape": "C1-C2-N4-N5 -169°; C2-N4-N5-C6 -112°; N4-N5-C6-C7 165°; N5-C6-C7-O8 -32°; C6-C7-O9-H25 176°", "delta_e_kcal_per_mol": 1.42}
{"conformer": "4", "shape": "C1-C2-N4-N5 175°; C2-N4-N5-C6 77°; N4-N5-C6-C7 -171°; N5-C6-C7-O8 -141°; C6-C7-O9-H25 178°", "delta_e_kcal_per_mol": 1.90}
{"conformer": "5", "shape": "C1-C2-N4-N5 11°; C2-N4-N5-C6 105°; N4-N5-C6-C7 60°; N5-C6-C7-O8 -4°; C6-C7-O9-H25 -179°; hydrogen bond N4-H···O8 2.28 Å", "delta_e_kcal_per_mol": 2.62}

## O=C[C@H](CF)Cc1ccco1

{"conformer": "1", "shape": "O1-C2-C3-C4 -7°; C2-C3-C4-F5 176°; C2-C3-C6-C7 64°; C3-C6-C7-C8 110°", "delta_e_kcal_per_mol": 0.00}
{"conformer": "2", "shape": "O1-C2-C3-C4 -19°; C2-C3-C4-F5 -71°; C2-C3-C6-C7 -170°; C3-C6-C7-C8 -110°", "delta_e_kcal_per_mol": 0.65}
{"conformer": "3", "shape": "O1-C2-C3-C4 5°; C2-C3-C4-F5 174°; C2-C3-C6-C7 -66°; C3-C6-C7-C8 -101°", "delta_e_kcal_per_mol": 1.04}
{"conformer": "4", "shape": "O1-C2-C3-C4 -4°; C2-C3-C4-F5 175°; C2-C3-C6-C7 59°; C3-C6-C7-C8 -97°", "delta_e_kcal_per_mol": 1.14}
{"conformer": "5", "shape": "O1-C2-C3-C4 103°; C2-C3-C4-F5 57°; C2-C3-C6-C7 -73°; C3-C6-C7-C8 100°", "delta_e_kcal_per_mol": 1.35}